Tautomeric equilibria (computed, gas phase, 298.15 K, machine-learned potential, ±0.4 kcal/mol)

| tautomer A | tautomer B | ΔH (A to B) (kcal/mol) | ΔG (A to B) (kcal/mol) |
| --- | --- | --- | --- |
| OC=CCCCCCO | O=CCCCCCCO | -9.5 | -7.7 |
| N#CC(O)(C=CO)CF | N#CC(O)(CF)CC=O | -7.1 | -7.4 |